## Isomers, computed (isolated molecules, 298.15 K, ±0.8 kJ/mol)

### C8H11NO2

isomer: enthalpy above the lowest of these (kJ/mol)
- C=C[C@H](CC#N)OC/C=C\O: 0
- C=C[C@H](CC#N)OC/C=C/O: 10

### C10H10N2OS

- Cc1c(N)c(/C=N/O)cc2cscc12: 0
- Cc1c(N)c(/C=N\O)cc2cscc12: 19

### C7H14OSi

- O=C[C@@H]1CC[C@@H]([SiH3])CC1: 0
- O=C[C@@H]1CC[C@H]([SiH3])CC1: 2

### C7H10OS

- C=CC/C=C/C(=O)CS: 0
- C=CC/C=C\C(=O)CS: 6

### C6H6BrCl

- Cl/C=C/C=C/C=C\Br: 0
- Cl/C=C/C=C/C=C/Br: 2
- Cl/C=C/C=C\C=C/Br: 6
- Cl/C=C/C=C\C=C\Br: 8

### C9H16O3S

- CC(=O)O[C@@H]1CC[C@@H]([S@](C)=O)CC1: 0
- CC(=O)O[C@@H]1CC[C@H]([S@](C)=O)CC1: 0